## Computed geometry (gas phase, Å, at the energy minimum)

21
C6H14Si
C 0.137 -0.850 -1.924
H 1.959 -1.939 -0.191
H -0.460 3.645 1.949
H -1.774 0.216 -0.264
H 1.136 -0.893 -2.358
C 0.946 -1.865 0.205
H -0.400 -0.023 -2.388
H -1.738 -1.534 -0.088
H 1.010 -1.770 1.289
H -0.380 -1.778 -2.170
H -1.185 1.457 2.569
C 0.205 -0.670 -0.404
H 2.024 0.496 -0.546
C -1.208 -0.614 0.159
Si -0.799 2.306 1.425
H 1.535 2.416 0.570
H -1.971 2.451 0.539
H -1.202 -0.518 1.245
H 0.421 -2.792 -0.029
C 0.722 1.694 0.537
C 1.021 0.566 -0.125

Structure: CC(C)(C)/C=C\[SiH3]

27
C8H15NO2S
H -0.400 -2.500 1.558
H 0.877 -0.617 -0.226
C -0.270 -2.160 2.584
O 1.499 -0.909 -2.504
H 1.942 1.413 1.094
H -1.051 -0.459 -4.234
H -1.512 0.452 2.435
O -0.533 -0.354 -1.700
H -0.169 2.120 -1.004
S 0.622 -0.599 2.653
C 1.087 1.998 0.754
H -1.452 -0.833 0.487
N -1.007 0.076 0.481
H 0.292 2.178 2.766
C 0.630 1.488 -0.610
C -0.461 -1.287 -3.849
H 1.420 3.033 0.673
H -1.239 -2.080 3.077
H -1.150 -2.083 -3.574
H 0.334 -2.893 3.112
C 0.304 -0.843 -2.637
C 0.076 0.085 -0.477
C -0.047 1.893 1.770
H 0.233 -1.639 -4.603
C -0.619 0.481 1.813
H 1.454 1.478 -1.321
H -0.859 2.563 1.483

Structure: CS[C@H]1CCC[C@H](OC(C)=O)N1